Conformers (calculated, isolated molecules, atoms numbered as in the SMILES, hydrogens last, machine-learned potential, ±0.004 eV)

CO[C@@H]1SCC[C@@H]1N:

| conformer | shape | relative energy (eV) |
| --- | --- | --- |
| 1 | C1-O2-C3-S4 -69°; C6-C7-N8-H18 172° | 0.000 |
| 2 | C1-O2-C3-S4 -72°; C6-C7-N8-H18 -62° | 0.024 |
| 3 | C1-O2-C3-S4 -67°; C6-C7-N8-H18 -178° | 0.086 |
| 4 | C1-O2-C3-S4 -66°; C6-C7-N8-H18 80° | 0.114 |

CC(C)(C)n1nnc(S(=O)(=O)Nc2ncno2)n1:

| conformer | shape | relative energy (eV) |
| --- | --- | --- |
| 1 | C1-C2-N5-N6 -118°; N7-C8-S9-O10 153°; C8-S9-N12-C13 56°; S9-N12-C13-N14 5° | 0.000 |
| 2 | C1-C2-N5-N6 117°; N7-C8-S9-O10 76°; C8-S9-N12-C13 -57°; S9-N12-C13-N14 169° | 0.010 |
| 3 | C1-C2-N5-N6 -124°; N7-C8-S9-O10 139°; C8-S9-N12-C13 58°; S9-N12-C13-N14 -168° | 0.012 |
| 4 | C1-C2-N5-N6 -62°; N7-C8-S9-O10 -157°; C8-S9-N12-C13 -58°; S9-N12-C13-N14 172° | 0.031 |
| 5 | C1-C2-N5-N6 2°; N7-C8-S9-O10 -41°; C8-S9-N12-C13 55°; S9-N12-C13-N14 -164° | 0.046 |